Reaction thermochemistry, calculated (gas phase, 298.15 K, machine-learned potential, ±1.1 kcal/mol):

| reaction | type | heat of reaction (kcal/mol) | ΔG (kcal/mol) |
| --- | --- | --- | --- |
| Cc1cc(OC(F)(F)F)c(S(C)(=O)=O)c(Oc2ccsn2)n1 + ClCl → Cc1cc(OC(F)(F)F)c(S(=O)(=O)CCl)c(Oc2ccsn2)n1 + Cl | chlorination of a saturated carbon | -22.8 | -21.9 |
| Cc1cc(OC(F)(F)F)c(S(C)(=O)=O)c(Oc2ccsn2)n1 + ClCl → CS(=O)(=O)c1c(OC(F)(F)F)cc(CCl)nc1Oc1ccsn1 + Cl | chlorination of a saturated carbon | -24.7 | -23.5 |
| Cc1cc(OC(F)(F)F)c(S(C)(=O)=O)c(Oc2ccsn2)n1 + ClCl → Cc1cc(OC(F)(F)F)c(S(C)(=O)=O)c(Oc2cc(Cl)sn2)n1 + Cl | chlorination of the aromatic ring | -26.1 | -24.9 |
| Cc1cc(OC(F)(F)F)c(S(C)(=O)=O)c(Oc2ccsn2)n1 + ClCl → Cc1nc(Oc2ccsn2)c(S(C)(=O)=O)c(OC(F)(F)F)c1Cl + Cl | chlorination of the aromatic ring | -24.4 | -23.0 |
| Cc1cc(OCC(F)(F)F)c(C(F)(F)F)s1 + C → CCOc1cc(C)sc1C(F)(F)F + FC(F)F | exchange of groups with methane | 2.7 | 0.6 |
| Cc1cc(OCC(F)(F)F)c(C(F)(F)F)s1 + ClCl → Cc1cc(OC(Cl)C(F)(F)F)c(C(F)(F)F)s1 + Cl | chlorination of a saturated carbon | -27.4 | -26.2 |
| Cc1cc(OCC(F)(F)F)c(C(F)(F)F)s1 + O[N+](=O)[O-] → Cc1sc(C(F)(F)F)c(OCC(F)(F)F)c1[N+](=O)[O-] + O | nitration of the aromatic ring with nitric acid | -24.2 | -21.5 |
| Cc1cc(OCC(F)(F)F)c(C(F)(F)F)s1 + ClCl → Cc1sc(C(F)(F)F)c(OCC(F)(F)F)c1Cl + Cl | chlorination of the aromatic ring | -27.2 | -26.5 |